Computed reaction enthalpies from bond strengths (isolated molecules, 298.15 K, bond dissociation enthalpies in kJ/mol, from a machine-learned potential, ±2 kJ/mol):

Cc1cccc(-c2ccc([N+](=O)[O-])cc2)c1 + hydrogen chloride, Cl -> O=[N+]([O-])c1ccc(-c2cccc(Cl)c2)cc1 + methane, C; broken C-C in Cc1cccc(-c2ccc([N+](=O)[O-])cc2)c1 433, Cl-H in hydrogen chloride, Cl 431; formed C-Cl in O=[N+]([O-])c1ccc(-c2cccc(Cl)c2)cc1 405, C-H in methane, C 438; ΔH 864 - 843 = 21 kJ/mol

Cc1cccc(C(=O)O)c1 + hydrogen fluoride, F -> O=C(O)c1cccc(F)c1 + methane, C; broken C-C in Cc1cccc(C(=O)O)c1 434, F-H in hydrogen fluoride, F 570; formed C-F in O=C(O)c1cccc(F)c1 528, C-H in methane, C 438; ΔH 1004 - 966 = 38 kJ/mol

Cc1cccc(C(N)=O)c1 + chlorine, ClCl -> Cc1ccc(Cl)c(C(N)=O)c1 + hydrogen chloride, Cl; broken C-H in Cc1cccc(C(N)=O)c1 465, Cl-Cl in chlorine, ClCl 242; formed C-Cl in Cc1ccc(Cl)c(C(N)=O)c1 389, H-Cl in hydrogen chloride, Cl 431; ΔH 707 - 820 = -113 kJ/mol

Cc1cccc(CC(=O)O)c1 + hydrogen chloride, Cl -> O=C(O)Cc1cccc(Cl)c1 + methane, C; broken C-C in Cc1cccc(CC(=O)O)c1 432, Cl-H in hydrogen chloride, Cl 431; formed C-Cl in O=C(O)Cc1cccc(Cl)c1 405, C-H in methane, C 438; ΔH 863 - 843 = 20 kJ/mol

Cc1cccc(CO)c1 + chloromethane, CCl -> Cc1cccc(CO)c1C + hydrogen chloride, Cl; broken C-H in Cc1cccc(CO)c1 472, C-Cl in chloromethane, CCl 350; formed C-C in Cc1cccc(CO)c1C 430, H-Cl in hydrogen chloride, Cl 431; ΔH 822 - 861 = -39 kJ/mol

Cc1cccc(N)c1 + hydrogen chloride, Cl -> Cc1cc(N)ccc1Cl + hydrogen, [H][H]; broken C-H in Cc1cccc(N)c1 475, Cl-H in hydrogen chloride, Cl 431; formed C-Cl in Cc1cc(N)ccc1Cl 411, H-H in hydrogen, [H][H] 435; ΔH 906 - 846 = 60 kJ/mol